# Computed bonds broken and formed (gas phase, 298.15 K, bond dissociation enthalpies in kcal/mol, ±0.5 kcal/mol)

NC1CC1C(F)(F)F + ClCl (chlorine) → NCl + FC(F)(F)C1CC1Cl; broken N-C in NC1CC1C(F)(F)F 96.8, Cl-Cl in ClCl (chlorine) 57.8; formed N-Cl in NCl 61.3, C-Cl in FC(F)(F)C1CC1Cl 90.9; ΔH 154.6 - 152.2 = 2.4 kcal/mol

NC(=O)CC1CC1 + CCl (chloromethane) → CCC1CC1 (ethylcyclopropane) + NC(=O)Cl; broken C-C in NC(=O)CC1CC1 83.7, C-Cl in CCl (chloromethane) 83.6; formed C-C in CCC1CC1 (ethylcyclopropane) 86.7, C-Cl in NC(=O)Cl 84.4; ΔH 167.3 - 171.1 = -3.8 kcal/mol